Relaxed molecules: computed positions (Å); atoms in the order of the SMILES, hydrogens last

O=C[C@@H](/C=C/C(F)(F)F)CCO

Double bonds: O1=C2, C4=C5

Positions:
O1 0.927 -3.019 -0.646
C2 0.216 -2.533 0.197
C3 -0.043 -1.054 0.359
C4 0.781 -0.240 -0.582
C5 1.476 0.826 -0.200
C6 2.264 1.663 -1.146
F7 1.832 2.936 -1.134
F8 3.559 1.698 -0.806
F9 2.194 1.236 -2.408
C10 -1.550 -0.812 0.167
C11 -1.960 0.601 0.519
O12 -1.581 0.832 1.869
H13 -0.328 -3.174 0.915
H14 0.194 -0.794 1.395
H15 0.784 -0.541 -1.622
H16 1.507 1.157 0.830
H17 -1.828 -1.016 -0.870
H18 -2.104 -1.508 0.801
H19 -3.041 0.705 0.397
H20 -1.466 1.314 -0.146
H21 -1.830 1.726 2.108

Nc1ccc(C[C@@H](O)C2CCC2)cc1

Aromatic bonds: C2:C3, C2:C14, C3:C4, C4:C5, C5:C13, C13:C14

Positions:
N1 3.524 4.015 0.632
C2 2.709 2.933 0.285
C3 1.471 3.138 -0.322
C4 0.697 2.056 -0.723
C5 1.127 0.743 -0.538
C6 0.260 -0.425 -0.914
C7 -0.474 -1.009 0.295
O8 -1.273 -0.019 0.928
C9 -1.381 -2.150 -0.104
C10 -2.317 -2.767 0.959
C11 -3.394 -2.907 -0.138
C12 -2.631 -1.847 -0.964
C13 2.369 0.550 0.072
C14 3.151 1.622 0.475
H15 3.024 4.872 0.798
H16 4.171 3.821 1.378
H17 1.117 4.147 -0.486
H18 -0.261 2.237 -1.195
H19 -0.484 -0.117 -1.650
H20 0.866 -1.216 -1.364
H21 0.271 -1.383 1.010
H22 -0.711 0.743 1.094
H23 -0.776 -2.928 -0.575
H24 -1.982 -3.670 1.467
H25 -2.596 -2.015 1.694
H26 -4.424 -2.688 0.135
H27 -3.353 -3.885 -0.614
H28 -2.558 -1.995 -2.041
H29 -2.996 -0.844 -0.755
H30 2.734 -0.457 0.228
H31 4.116 1.445 0.934

C=C[C@@H](O/C=C/c1ccccc1)C(C)C

Double bonds: C1=C2, C5=C6
Aromatic bonds: C7:C8, C7:C12, C8:C9, C9:C10, C10:C11, C11:C12

Positions:
C1 2.017 0.379 -2.074
C2 2.224 0.214 -0.770
C3 1.492 0.957 0.305
O4 1.015 0.035 1.288
C5 -0.063 -0.726 0.989
C6 -0.801 -0.724 -0.130
C7 -1.968 -1.592 -0.326
C8 -2.928 -1.234 -1.277
C9 -4.055 -2.018 -1.493
C10 -4.245 -3.183 -0.760
C11 -3.293 -3.558 0.183
C12 -2.165 -2.778 0.392
C13 2.382 1.947 1.055
C14 1.598 2.636 2.166
C15 2.970 2.980 0.102
H16 2.591 -0.162 -2.811
H17 1.262 1.065 -2.439
H18 2.979 -0.481 -0.417
H19 0.642 1.503 -0.124
H20 -0.296 -1.374 1.822
H21 -0.563 -0.052 -0.942
H22 -2.788 -0.326 -1.849
H23 -4.783 -1.717 -2.234
H24 -5.118 -3.797 -0.928
H25 -3.422 -4.471 0.748
H26 -1.421 -3.106 1.106
H27 3.197 1.368 1.502
H28 1.189 1.917 2.872
H29 2.240 3.329 2.708
H30 0.770 3.210 1.742
H31 2.172 3.540 -0.391
H32 3.587 2.525 -0.669
H33 3.580 3.693 0.655

CSCN(C=O)CN(C)C

Double bond: C5=O6

Positions:
C1 -0.824 -3.136 1.556
S2 -1.371 -1.471 1.974
C3 0.136 -0.563 1.555
N4 0.436 -0.555 0.142
C5 1.444 -1.325 -0.346
O6 2.145 -2.066 0.313
C7 -0.375 0.266 -0.719
N8 -0.183 1.676 -0.450
C9 -1.229 2.457 -1.087
C10 1.129 2.123 -0.882
H11 0.039 -3.417 2.154
H12 -0.576 -3.209 0.500
H13 -1.655 -3.802 1.775
H14 -0.025 0.459 1.888
H15 0.985 -1.000 2.073
H16 1.567 -1.207 -1.434
H17 -1.426 0.029 -0.545
H18 -0.130 0.002 -1.760
H19 -1.213 2.366 -2.183
H20 -1.100 3.506 -0.832
H21 -2.202 2.131 -0.725
H22 1.260 3.169 -0.614
H23 1.263 2.022 -1.970
H24 1.903 1.544 -0.383

CC(=O)O/C=C/C=C\C(C)C

Double bonds: C2=O3, C5=C6, C7=C8

Positions:
C1 -0.880 -2.546 4.402
C2 0.166 -2.425 3.339
O3 1.211 -3.013 3.304
O4 -0.232 -1.534 2.388
C5 0.632 -1.316 1.335
C6 0.293 -0.453 0.375
C7 1.177 -0.194 -0.747
C8 0.947 0.657 -1.759
C9 -0.257 1.524 -1.966
C10 -0.950 1.156 -3.278
C11 0.152 2.997 -1.971
H12 -1.044 -1.574 4.865
H13 -0.557 -3.266 5.144
H14 -1.820 -2.861 3.954
H15 1.553 -1.877 1.370
H16 -0.659 0.055 0.446
H17 2.109 -0.748 -0.748
H18 1.711 0.744 -2.525
H19 -0.964 1.369 -1.150
H20 -1.284 0.120 -3.269
H21 -1.815 1.799 -3.452
H22 -0.263 1.283 -4.117
H23 -0.715 3.639 -2.131
H24 0.866 3.188 -2.775
H25 0.622 3.276 -1.030

N#CC[C@@H](C=O)/C=C/CN

Double bonds: C5=O6, C7=C8
Triple bond: N1#C2

Positions:
N1 0.850 -1.975 -2.644
C2 1.029 -0.875 -2.337
C3 1.257 0.504 -1.913
C4 1.256 0.617 -0.386
C5 1.598 2.034 0.026
O6 1.783 2.938 -0.750
C7 -0.066 0.235 0.217
C8 -0.218 -0.760 1.088
C9 -1.524 -1.187 1.682
N10 -2.651 -0.464 1.112
H11 0.478 1.140 -2.333
H12 2.204 0.855 -2.320
H13 2.030 -0.030 0.036
H14 1.651 2.197 1.116
H15 -0.931 0.814 -0.090
H16 0.651 -1.338 1.391
H17 -1.599 -2.277 1.576
H18 -1.499 -0.988 2.756
H19 -2.800 -0.756 0.154
H20 -3.497 -0.687 1.618

CP(C)/C=C/C=C\C=C/c1ccc(C#N)cc1

Double bonds: C4=C5, C6=C7, C8=C9
Triple bond: C14#N15
Aromatic bonds: C10:C11, C10:C17, C11:C12, C12:C13, C13:C16, C16:C17

Positions:
C1 0.349 2.270 -5.400
P2 -0.472 2.927 -3.891
C3 0.339 4.578 -3.843
C4 0.528 2.089 -2.633
C5 -0.027 1.401 -1.619
C6 0.749 0.726 -0.599
C7 0.255 0.028 0.448
C8 -1.150 -0.115 0.769
C9 -1.673 -0.903 1.732
C10 -0.958 -1.857 2.588
C11 -1.352 -1.998 3.924
C12 -0.708 -2.883 4.772
C13 0.342 -3.666 4.284
C14 1.012 -4.586 5.156
N15 1.555 -5.327 5.861
C16 0.727 -3.561 2.947
C17 0.079 -2.667 2.109
H18 1.433 2.379 -5.354
H19 -0.024 2.809 -6.270
H20 0.101 1.217 -5.521
H21 1.425 4.498 -3.904
H22 -0.019 5.176 -4.681
H23 0.070 5.091 -2.921
H24 1.614 2.144 -2.698
H25 -1.109 1.346 -1.569
H26 1.825 0.794 -0.703
H27 0.965 -0.431 1.125
H28 -1.846 0.509 0.224
H29 -2.736 -0.818 1.924
H30 -2.167 -1.395 4.301
H31 -1.011 -2.976 5.804
H32 1.522 -4.189 2.570
H33 0.358 -2.616 1.068